Isomers of C7H11FN4O (calculated, gas phase, 298.15 K, ±0.6 kcal/mol)

isomer	relative enthalpy (kcal/mol)
CCc1c(F)n[nH]c1N(N)C(C)=O	0.0
CCc1nnc(OCCN)c(F)n1	3.5